Computed heats of reaction (gas phase, 298.15 K, from a machine-learned potential, ±3 kJ/mol)

reaction,type,heat of reaction (kJ/mol)
N + O=C(O)N1CC(Br)CC1=O ⇌ NC(=O)N1CC(Br)CC1=O + O,reverse of the hydrolysis of the C(=O)-N bond,-14.8
NC(=O)N1CC(Cl)(Br)CC1=O + Cl ⇌ NC(=O)N1CC(Br)CC1=O + ClCl,reverse of the chlorination of a saturated carbon,107.5
NC(=O)N1CC=CC1=O + Br ⇌ NC(=O)N1CC(Br)CC1=O,reverse of the loss of hydrogen bromide,-49.0
NC(=O)N1CC(Br)C(Cl)C1=O + Cl ⇌ NC(=O)N1CC(Br)CC1=O + ClCl,reverse of the chlorination of a saturated carbon,108.3
NC(=O)N1C=CCC1=O + Br ⇌ NC(=O)N1CC(Br)CC1=O,reverse of the loss of hydrogen bromide,-58.2
NC(=O)N1CC(N)CC1=O + Br ⇌ NC(=O)N1CC(Br)CC1=O + N,reverse of the exchange of bromine for amino,-10.4
NC(=O)N1CC(Cl)CC1=O + Br ⇌ NC(=O)N1CC(Br)CC1=O + Cl,reverse of the exchange of bromine for chlorine,-7.3
CC(C)(C)c1cc(Cl)n[nH]1 + Br ⇌ CC(C)(C)c1cc(Br)n[nH]1 + Cl,reverse of the exchange of bromine for chlorine,-3.8
CC(C)(C)c1[nH]nc(Br)c1[N+](=O)[O-] + O ⇌ CC(C)(C)c1cc(Br)n[nH]1 + O[N+](=O)[O-],reverse of the nitration of the aromatic ring with nitric acid,98.0
CC + CC(C)c1cc(Br)n[nH]1 ⇌ CC(C)(C)c1cc(Br)n[nH]1 + C,reverse of the exchange of groups with methane,-21.5
CC(C)(CCl)c1cc(Br)n[nH]1 + Cl ⇌ CC(C)(C)c1cc(Br)n[nH]1 + ClCl,reverse of the chlorination of a saturated carbon,119.5
CC(C)(C)c1[nH]nc(Br)c1Cl + Cl ⇌ CC(C)(C)c1cc(Br)n[nH]1 + ClCl,reverse of the chlorination of the aromatic ring,107.9
C=CCOC(C)=O + Cl ⇌ CC(=O)OCCCCl,reverse of the loss of hydrogen chloride,-68.0
CC(=O)OCCC(Cl)Cl + Cl ⇌ CC(=O)OCCCCl + ClCl,reverse of the chlorination of a saturated carbon,113.2
O=C(CCl)OCCCCl + Cl ⇌ CC(=O)OCCCCl + ClCl,reverse of the chlorination of a saturated carbon,96.0
CC(=O)O + OCCCCl ⇌ CC(=O)OCCCCl + O,reverse of the hydrolysis of the C(=O)-O bond,-16.1
CC(=O)OCCCO + Cl ⇌ CC(=O)OCCCCl + O,reverse of the exchange of chlorine for hydroxyl,-14.7
CCCl + CCOC(C)=O ⇌ CC(=O)OCCCCl + C,reverse of the exchange of groups with methane,-10.3
CC(CCl)C1OC1CCO + Cl ⇌ CC(C)C1OC1CCO + ClCl,reverse of the chlorination of a saturated carbon,121.7
CCC1OC1C(C)C + CO ⇌ CC(C)C1OC1CCO + C,reverse of the exchange of groups with methane,-28.7
C=CC1OC1C(C)C + O ⇌ CC(C)C1OC1CCO,reverse of the loss of water,-41.7
CC(C)C(O)C(O)CCO ⇌ CC(C)C1OC1CCO + O,reverse of the opening of the epoxide with water,85.6
CC(C)C1OC1CC=O + [H][H] ⇌ CC(C)C1OC1CCO,reverse of the loss of hydrogen from the alcohol,-77.5
CC(C)(Cl)C1OC1CCO + Cl ⇌ CC(C)C1OC1CCO + ClCl,reverse of the chlorination of a saturated carbon,133.4
CC(C)(CCCl)c1ccc(Cl)cc1 + Cl ⇌ CCC(C)(C)c1ccc(Cl)cc1 + ClCl,reverse of the chlorination of a saturated carbon,119.2
CCC(C)(C)c1ccc(Cl)cc1[N+](=O)[O-] + O ⇌ CCC(C)(C)c1ccc(Cl)cc1 + O[N+](=O)[O-],reverse of the nitration of the aromatic ring with nitric acid,94.6
CCC(C)(C)c1ccc(Cl)cc1Cl + Cl ⇌ CCC(C)(C)c1ccc(Cl)cc1 + ClCl,reverse of the chlorination of the aromatic ring,106.2
CCC(C)(C)c1ccc(Cl)c(Cl)c1 + Cl ⇌ CCC(C)(C)c1ccc(Cl)cc1 + ClCl,reverse of the chlorination of the aromatic ring,115.4
CCC(C)(C)c1ccc(Cl)c([N+](=O)[O-])c1 + O ⇌ CCC(C)(C)c1ccc(Cl)cc1 + O[N+](=O)[O-],reverse of the nitration of the aromatic ring with nitric acid,100.8
CC(C)c1ccc(Cl)cc1 + CCC ⇌ CCC(C)(C)c1ccc(Cl)cc1 + C,reverse of the exchange of groups with methane,-15.0
CCC(C)(CCl)c1ccc(Cl)cc1 + Cl ⇌ CCC(C)(C)c1ccc(Cl)cc1 + ClCl,reverse of the chlorination of a saturated carbon,118.2
CCOCP(C)c1nc([N+](=O)[O-])c(C)cc1C#N + O ⇌ CCOCP(C)c1ncc(C)cc1C#N + O[N+](=O)[O-],reverse of the nitration of the aromatic ring with nitric acid,112.1
CCOCP(C)c1ncc(CCl)cc1C#N + Cl ⇌ CCOCP(C)c1ncc(C)cc1C#N + ClCl,reverse of the chlorination of a saturated carbon,108.7
Cc1cnc(P(C)COCCCl)c(C#N)c1 + Cl ⇌ CCOCP(C)c1ncc(C)cc1C#N + ClCl,reverse of the chlorination of a saturated carbon,116.9
CCOCP(C)c1ncc(C)c(Cl)c1C#N + Cl ⇌ CCOCP(C)c1ncc(C)cc1C#N + ClCl,reverse of the chlorination of the aromatic ring,117.6
CCOCP(C)c1ncc(C)c([N+](=O)[O-])c1C#N + O ⇌ CCOCP(C)c1ncc(C)cc1C#N + O[N+](=O)[O-],reverse of the nitration of the aromatic ring with nitric acid,92.4
CCOCP(C)c1ncc(C)cc1C(N)=O ⇌ CCOCP(C)c1ncc(C)cc1C#N + O,reverse of the addition of water to the C≡N bond,72.8
CC + COCP(C)c1ncc(C)cc1C#N ⇌ CCOCP(C)c1ncc(C)cc1C#N + C,reverse of the exchange of groups with methane,-25.6
C#N + CCOCP(C)c1ncc(C)cc1C ⇌ CCOCP(C)c1ncc(C)cc1C#N + C,reverse of the exchange of groups with methane,-37.0
ClN1CC=CC1 + O ⇌ OC1CCN(Cl)C1,reverse of the loss of water,-49.1
OC1CCN(Cl)C1Cl + Cl ⇌ OC1CCN(Cl)C1 + ClCl,reverse of the chlorination of a saturated carbon,136.9
O=C1CCN(Cl)C1 + [H][H] ⇌ OC1CCN(Cl)C1,reverse of the loss of hydrogen from the alcohol,-61.3
ClN1C=CCC1 + O ⇌ OC1CCN(Cl)C1,reverse of the loss of water,-35.4
OC1(Cl)CCN(Cl)C1 + Cl ⇌ OC1CCN(Cl)C1 + ClCl,reverse of the chlorination of a saturated carbon,133.8
NCC(Cc1cc([N+](=O)[O-])co1)=NO + O ⇌ NCC(Cc1ccco1)=NO + O[N+](=O)[O-],reverse of the nitration of the aromatic ring with nitric acid,115.9
NCC(Cc1ccc(Cl)o1)=NO + Cl ⇌ NCC(Cc1ccco1)=NO + ClCl,reverse of the chlorination of the aromatic ring,110.4
CCc1ccco1 + NCC=NO ⇌ NCC(Cc1ccco1)=NO + C,reverse of the exchange of groups with methane,-28.8
NCC(Cc1cc(Cl)co1)=NO + Cl ⇌ NCC(Cc1ccco1)=NO + ClCl,reverse of the chlorination of the aromatic ring,109.8
NCC(Cc1ccco1)NO ⇌ NCC(Cc1ccco1)=NO + [H][H],reverse of the hydrogenation of the C=N bond,60.7
CC(CN)=NO + Cc1ccco1 ⇌ NCC(Cc1ccco1)=NO + C,reverse of the exchange of groups with methane,-4.3
NCC(Cc1occc1[N+](=O)[O-])=NO + O ⇌ NCC(Cc1ccco1)=NO + O[N+](=O)[O-],reverse of the nitration of the aromatic ring with nitric acid,116.4
NCC(=NO)C(Cl)c1ccco1 + Cl ⇌ NCC(Cc1ccco1)=NO + ClCl,reverse of the chlorination of a saturated carbon,111.1
CP(C)C1CC1C(Br)Cc1ccc([N+](=O)[O-])cc1 ⇌ CP(C)C1CC1C=Cc1ccc([N+](=O)[O-])cc1 + Br,reverse of the addition of hydrogen bromide to the C=C bond,62.5
C=Cc1ccc([N+](=O)[O-])cc1 + CC1CC1P(C)C ⇌ CP(C)C1CC1C=Cc1ccc([N+](=O)[O-])cc1 + C,reverse of the exchange of groups with methane,-30.6
CP(C)C1CC1C(O)Cc1ccc([N+](=O)[O-])cc1 ⇌ CP(C)C1CC1C=Cc1ccc([N+](=O)[O-])cc1 + O,reverse of the addition of water to the C=C bond,32.1
CP(C)C1CC1CC(Br)c1ccc([N+](=O)[O-])cc1 ⇌ CP(C)C1CC1C=Cc1ccc([N+](=O)[O-])cc1 + Br,reverse of the addition of hydrogen bromide to the C=C bond,54.2
CP(C)C1CC1(Cl)C=Cc1ccc([N+](=O)[O-])cc1 + Cl ⇌ CP(C)C1CC1C=Cc1ccc([N+](=O)[O-])cc1 + ClCl,reverse of the chlorination of a saturated carbon,108.7
CP(C)C1CC1C(Cl)Cc1ccc([N+](=O)[O-])cc1 ⇌ CP(C)C1CC1C=Cc1ccc([N+](=O)[O-])cc1 + Cl,reverse of the addition of hydrogen chloride to the C=C bond,53.2
CP(C)C1CC1CC(Cl)c1ccc([N+](=O)[O-])cc1 ⇌ CP(C)C1CC1C=Cc1ccc([N+](=O)[O-])cc1 + Cl,reverse of the addition of hydrogen chloride to the C=C bond,44.1
CP(C)C1CC1C(Br)C(Br)c1ccc([N+](=O)[O-])cc1 ⇌ CP(C)C1CC1C=Cc1ccc([N+](=O)[O-])cc1 + BrBr,reverse of the addition of bromine to the C=C bond,98.1